**Isomers (calculated, isolated molecules, 298.15 K)**

C11H16N2OS3 (±0.7 kcal/mol):

isomer: enthalpy above the lowest of these (kcal/mol)
CC(C)[C@@H]1[C@@H](Sc2ccns2)SC[C@H]1/C=N/O: 10.3
C1CC[C@@H](S[C@@H]2Cc3snnc3CO2)CSC1: 0.0

C10H14O3 (±0.2 kcal/mol):

C=C[C@@H](O/C=C/CC(C)=O)[C@H]1CO1: 1.2
C=C[C@@H](O/C=C/CC(C)=O)[C@@H]1CO1: 1.2
C=C[C@@H](O/C=C\CC(C)=O)[C@@H]1CO1: 0.3
C=C[C@@H](O/C=C\CC(C)=O)[C@H]1CO1: 0.0

C6H6F3NO4 (±0.2 kcal/mol):

C=C[C@@H](O/C=C/OC(F)(F)F)[N+](=O)[O-]: 0.7
C=C[C@@H](O/C=C\OC(F)(F)F)[N+](=O)[O-]: 0.0

C3H6FN (±0.15 kcal/mol):

C/C=N\CF: 4.9
C/C=N/CF: 0.0

C6H13NO (±0.4 kcal/mol):

CN(C)CC[C@@H]1CO1: 59.0
CC[C@@H]1CCOCN1: 25.6
OCC1CCNCC1: 23.9
CC(=O)NC(C)(C)C: 0.0

C13H15NO2 (±0.3 kcal/mol):

NC(=O)CC(=O)/C=C\CCc1ccccc1: 2.0
NC(=O)CC(=O)/C=C/CCc1ccccc1: 0.0

C5H8N2O2S (±0.5 kcal/mol):

C[S@@](=O)C[C@](N)(C#N)C=O: 43.7
C=CCNS(=O)(=O)CC#N: 39.2
CS(=O)(=O)C/N=C/CC#N: 36.9
N#C[C@@](N)(CS)CC(=O)O: 0.0

C13H11N5O (±0.3 kcal/mol):

O/N=C\c1nc2cn[nH]c2cc1Nc1ccccc1: 4.5
O/N=C/c1nc2cn[nH]c2cc1Nc1ccccc1: 0.0